Computed geometry (isolated molecules, Å, at the energy minimum)

C#C[C@@](C)(c1cscn1)c1ccnnn1, C10H8N4S

Rotational constants (GHz): 0.921, 0.399, 0.349

23
C10H8N4S
C 2.55 1.69 0.40
C 1.45 1.27 0.13
C 0.11 0.79 -0.19
C -0.77 1.95 -0.68
C 0.18 -0.28 -1.27
C 1.29 -0.67 -1.96
S 0.87 -1.88 -3.10
C -0.76 -1.78 -2.56
N -0.99 -0.91 -1.62
C -0.46 0.14 1.07
C 0.06 -1.04 1.58
C -0.53 -1.50 2.73
N -1.55 -0.86 3.31
N -2.00 0.26 2.78
N -1.48 0.76 1.67
H 3.51 2.06 0.65
H -1.76 1.58 -0.91
H -0.84 2.71 0.08
H -0.32 2.37 -1.58
H 2.30 -0.31 -1.85
H -1.53 -2.40 -3.00
H 0.88 -1.55 1.10
H -0.21 -2.41 3.22

CN(C)[C@@H]1CC[C@H]2[C@@H]1[C@@]2(NN)C(=O)c1nnn[nH]1, C10H17N7O

Rotational constants (GHz): 0.547, 0.438, 0.341

35
C10H17N7O
C 0.88 1.85 1.64
N -0.39 1.32 1.16
C -1.49 2.06 1.76
C -0.46 1.38 -0.31
C -1.75 0.80 -0.90
C -1.39 0.43 -2.34
C 0.09 0.11 -2.33
C 0.65 0.63 -1.02
C 0.58 -0.85 -1.29
N 1.88 -1.41 -1.54
N 2.64 -1.59 -0.34
C -0.34 -1.88 -0.69
O -1.14 -2.50 -1.36
C -0.11 -2.25 0.74
N 0.17 -3.45 1.21
N 0.36 -3.27 2.54
N 0.19 -2.03 2.87
N -0.08 -1.37 1.74
H 0.89 1.84 2.73
H 1.05 2.88 1.29
H 1.70 1.22 1.29
H -1.41 2.02 2.84
H -1.48 3.12 1.45
H -2.44 1.63 1.47
H -0.37 2.44 -0.61
H -2.05 -0.08 -0.33
H -2.58 1.50 -0.85
H -1.55 1.28 -3.00
H -2.00 -0.40 -2.72
H 0.67 0.18 -3.24
H 1.66 1.02 -0.98
H 1.79 -2.28 -2.06
H 3.61 -1.51 -0.59
H 2.49 -2.51 0.06
H -0.25 -0.34 1.67

CC(=O)Nc1cnccc1O, C7H8N2O2

Rotational constants (GHz): 2.474, 0.773, 0.608

19
C7H8N2O2
C -0.13 -3.24 -0.56
C -0.54 -1.84 -0.21
O -1.70 -1.58 0.09
N 0.44 -0.91 -0.23
C 0.33 0.50 -0.07
C 1.22 1.28 -0.81
N 1.33 2.60 -0.72
C 0.50 3.20 0.15
C -0.43 2.53 0.92
C -0.53 1.14 0.82
O -1.41 0.51 1.61
H 0.93 -3.33 -0.78
H -0.39 -3.89 0.26
H -0.70 -3.55 -1.43
H 1.35 -1.23 -0.53
H 1.89 0.79 -1.51
H 0.59 4.28 0.22
H -1.08 3.05 1.60
H -1.67 -0.33 1.17

CSc1cocc1C(C)=O, C7H8O2S

Rotational constants (GHz): 1.434, 1.113, 0.673

18
C7H8O2S
C -0.99 2.16 -1.65
S 0.29 1.05 -2.27
C 0.02 -0.36 -1.27
C -0.32 -1.57 -1.77
O -0.35 -2.52 -0.79
C -0.01 -1.90 0.36
C 0.23 -0.57 0.15
C 0.63 0.40 1.19
C 0.95 -0.16 2.56
O 0.70 1.59 0.96
H -0.79 2.41 -0.61
H -0.93 3.06 -2.27
H -1.97 1.71 -1.77
H -0.56 -1.90 -2.76
H 0.01 -2.51 1.24
H 1.77 -0.87 2.50
H 1.23 0.67 3.21
H 0.09 -0.68 2.97

NCO[SiH2]c1ccc(C(F)(F)F)cc1, C8H10F3NOSi

Rotational constants (GHz): 1.378, 0.240, 0.229

24
C8H10F3NOSi
N 4.36 0.25 -0.26
C 3.04 0.63 -0.64
O 2.45 1.57 0.28
Si 0.95 2.18 0.05
C -0.34 0.84 0.11
C -1.17 0.58 -0.99
C -2.12 -0.43 -0.96
C -2.27 -1.19 0.20
C -3.26 -2.32 0.24
F -4.22 -2.18 -0.68
F -2.67 -3.50 0.02
F -3.86 -2.40 1.44
C -1.46 -0.96 1.31
C -0.51 0.05 1.26
H 4.35 -0.20 0.64
H 4.95 1.06 -0.20
H 2.41 -0.26 -0.68
H 3.07 1.08 -1.63
H 0.83 2.83 -1.27
H 0.75 3.14 1.14
H -1.06 1.17 -1.89
H -2.76 -0.62 -1.81
H -1.58 -1.55 2.20
H 0.11 0.23 2.13